## Reaction enthalpies from bond strengths (calculated, gas phase, 298.15 K, bond dissociation enthalpies in kJ/mol, ±2 kJ/mol)

CC=CC=NC(F)(F)F + OO → CO + OC=CC=NC(F)(F)F
Broken: C-C in CC=CC=NC(F)(F)F 435.0, O-O in OO 209.5
Formed: C-O in CO 384.1, C-O in OC=CC=NC(F)(F)F 498.3
ΔH = 644.5 - 882.4 = -237.9 kJ/mol